Distorted molecules: calculated positions (Å) and forces (meV/Å, ±9); atoms in the order of the SMILES, hydrogens last

# C=C[C@H](N)OC/C=C/Cl

Energy above the relaxed shape: 4010 meV

19
positions, forces
C 0.310 -0.277 -2.182 -751 -3256 -1029
C 0.534 -1.194 -1.212 -2548 -1889 -2331
C 0.876 -0.768 0.165 -2207 3614 -2253
N 1.945 -1.438 0.445 7161 -7362 4938
O -0.137 -0.927 1.131 -931 433 -1858
C -1.393 -0.132 0.797 4566 1141 -1047
C -0.930 1.246 1.145 -499 -2446 4976
C -1.287 2.318 0.583 -358 3147 -8568
Cl -0.916 4.000 0.796 40 -589 750
H 0.694 0.676 -2.200 418 2274 739
H -0.156 -0.557 -3.145 601 -151 570
H 0.300 -2.406 -1.469 454 3504 1076
H 1.261 0.316 -0.017 -1282 -951 920
H 2.336 -1.312 1.485 -1229 -257 -2992
H 1.853 -2.592 0.316 52 4041 526
H -1.927 -0.765 1.408 -2651 8 1279
H -1.651 -0.007 -0.266 -125 -1275 224
H -0.490 1.436 2.099 373 -675 981
H -1.344 2.140 -0.655 -1084 689 3098

Bond to hydrogen, length, relaxed length, force on H away from its neighbour:
C1–H10 1.028 1.083 2252
C1–H11 1.106 1.079 -711
C2–H12 1.261 1.086 -3672
C3–H13 1.165 1.093 -1453
N4–H14 1.118 1.011 -3241
N4–H15 1.165 1.011 -4066
C6–H16 1.029 1.087 2130
C6–H17 1.101 1.094 -332
C7–H18 1.068 1.082 910
C8–H19 1.252 1.081 -3112

# NC[C@H](O)[C@@H](O)C[C@H]1CO1

Energy above the relaxed shape: 1962 meV

23
positions, forces
N 2.289 -1.262 1.260 -18 8 -6
C 0.957 -1.802 1.523 34 -195 -86
C -0.013 -1.285 0.456 846 -659 905
O 0.609 -1.356 -0.809 -83 93 15
C -0.517 0.119 0.783 1575 -1994 187
O 0.555 1.028 1.000 -421 -49 -252
C -1.393 0.399 -0.356 -2892 8143 3758
C -0.932 0.936 -1.602 1412 -1433 -2440
C -1.101 2.233 -2.254 -249 15 425
O 0.148 1.893 -1.641 -146 -123 199
H 2.992 -1.762 1.781 15 4 3
H 2.318 -0.284 1.516 11 -5 4
H 0.567 -1.563 2.518 -8 9 1
H 1.016 -2.887 1.436 41 -23 42
H -0.889 -1.942 0.433 19 40 24
H 1.556 -1.272 -0.615 10 4 10
H -1.043 0.041 1.740 -264 131 -349
H 0.711 1.494 0.171 -8 93 -17
H -2.351 -0.010 -0.334 -1160 -1588 -384
H -1.897 1.618 0.167 954 -2644 -1112
H -0.743 0.071 -2.220 349 270 -970
H -1.659 3.011 -1.747 -1 -19 55
H -1.062 2.300 -3.332 -21 -81 -12

Bond to hydrogen, length, relaxed length, force on H away from its neighbour:
N1–H11 1.008 1.008 10
N1–H12 1.011 1.011 -4
C2–H13 1.095 1.095 6
C2–H14 1.090 1.090 22
C3–H15 1.095 1.095 -40
O4–H16 0.970 0.970 12
C5–H17 1.095 1.095 -188
O6–H18 0.964 0.964 58
C7–H19 1.042 1.093 1682
C7–H20 1.419 1.092 -3020
C8–H21 1.080 1.080 400
C9–H22 1.083 1.083 13
C9–H23 1.081 1.081 6